Reaction enthalpies from bond strengths, calculated (isolated molecules, 298.15 K, bond dissociation enthalpies in kcal/mol, from a machine-learned potential, ±0.5 kcal/mol)

CC(=O)OC(F)CCO + C (methane) -> COC(C)=O (methyl acetate) + OCCCF; broken O-C in CC(=O)OC(F)CCO 94.9, C-H in C (methane) 104.7; formed O-C in COC(C)=O (methyl acetate) 87.2, C-H in OCCCF 100.0; ΔH 199.6 - 187.2 = 12.4 kcal/mol

CN(CBr)C(=O)CF + [H][H] (hydrogen) -> CF (fluoromethane) + CN(C=O)CBr; broken C-C in CN(CBr)C(=O)CF 85.0, H-H in [H][H] (hydrogen) 104.1; formed C-H in CF (fluoromethane) 101.0, C-H in CN(C=O)CBr 95.1; ΔH 189.1 - 196.1 = -7.0 kcal/mol

NC1CC=CCC1 + O (water) -> OC1CC=CCC1 + N (ammonia); broken C-N in NC1CC=CCC1 86.5, O-H in O (water) 118.6; formed C-O in OC1CC=CCC1 95.7, N-H in N (ammonia) 107.2; ΔH 205.1 - 202.9 = 2.2 kcal/mol

FCc1cnn[nH]1 + CCl (chloromethane) -> Cc1cnn[nH]1 + FCCl; broken C-C in FCc1cnn[nH]1 111.2, C-Cl in CCl (chloromethane) 83.6; formed C-C in Cc1cnn[nH]1 113.1, C-Cl in FCCl 84.9; ΔH 194.8 - 198.0 = -3.2 kcal/mol